## Bonds broken and formed (computed, isolated molecules, 298.15 K, bond dissociation enthalpies in kcal/mol, ±0.5 kcal/mol)

CC(C)C1CCC(O)CC1 + bromine, BrBr → CC(C)Br + OC1CCC(Br)CC1; broken C-C in CC(C)C1CCC(O)CC1 85.6, Br-Br in bromine, BrBr 46.0; formed C-Br in CC(C)Br 71.2, C-Br in OC1CCC(Br)CC1 72.3; ΔH 131.6 - 143.5 = -11.9 kcal/mol